Bond lengths and angles of CCCOC(=O)c1cc(C=O)cc(C(=O)OCBr)c1 (computed, isolated molecules, atoms numbered as in the SMILES, hydrogens last)

bond	length (Å)
C1-C2	1.522
C2-C3	1.509
C3-O4	1.442
O4-C5	1.335
C5=O6	1.207
C5-C7	1.490
C7:C8	1.394
C8:C9	1.388
C9-C10	1.481
C10=O11	1.208
C9:C12	1.396
C12:C13	1.389
C13-C14	1.484
C14=O15	1.201
C14-O16	1.359
O16-C17	1.401
C17-Br18	1.941
C13:C19	1.397
C19:C7	1.389
C1-H20	1.088
C1-H21	1.090
C1-H22	1.088
C2-H23	1.091
C2-H24	1.091
C3-H25	1.090
C3-H26	1.089
C8-H27	1.083
C10-H28	1.104
C12-H29	1.080
C17-H30	1.080
C17-H31	1.083
C19-H32	1.080

angle	value (degrees)
C1-C2-C3	113.0
C2-C3-O4	107.6
C3-O4-C5	115.0
O4-C5-O6	124.2
O4-C5-C7	112.3
O6-C5-C7	123.5
C5-C7-C8	117.9
C5-C7-C19	122.3
C8-C7-C19	119.8
C7-C8-C9	120.2
C8-C9-C10	119.6
C8-C9-C12	120.3
C10-C9-C12	120.1
C9-C10-O11	123.8